## Calculated heats of reaction (isolated molecules, 298.15 K, ±0.6 kcal/mol)

reaction,type,ΔH (kcal/mol),ΔG (kcal/mol),log10 K
N#CCOC(=O)C(O)C(=O)O -> N#CCOC(=O)C(=O)C(=O)O + [H][H] (hydrogen),loss of hydrogen from the alcohol,29.0,19.6,-14.3